**Reaction enthalpies from bond strengths, calculated (gas phase, 298.15 K, bond dissociation enthalpies in kJ/mol, ±2 kJ/mol)**

N#CC1CCC1=O + chlorine, ClCl -> hydrogen chloride, Cl + N#CC1C(=O)CC1Cl: ΔH -116.9 kJ/mol
  broken: H-C in N#CC1CCC1=O 426.1, Cl-Cl in chlorine, ClCl 242.0
  formed: H-Cl in hydrogen chloride, Cl 431.1, C-Cl in N#CC1C(=O)CC1Cl 353.9